**Computed conformers of C#CCC1=CCCS1(=O)=O (isolated molecules, atoms numbered as in the SMILES, hydrogens last, from a machine-learned potential, ±0.4 kJ/mol)**

conformer,shape,ΔE (kJ/mol)
1,C2-C3-C4-C5 1°,0.00
2,C2-C3-C4-C5 -107°,11.23
3,C2-C3-C4-C5 -95°,11.96

18
C#CCC1=CCCS1(=O)=O conformer 1, 0.00 kJ/mol
C -1.5306 2.6677 2.0615
C -0.7011 1.8074 1.9122
C 0.2963 0.7627 1.7053
C 0.1630 0.0979 0.3703
C -0.6800 0.3223 -0.6329
C -0.4942 -0.5132 -1.8739
C 0.4180 -1.6859 -1.5069
S 1.3225 -1.1578 -0.0574
O 2.5579 -0.5390 -0.4468
O 1.3409 -2.1840 0.9441
H -2.2541 3.4296 2.2143
H 0.2135 0.0048 2.4869
H 1.2993 1.1871 1.7911
H -1.4410 1.0892 -0.5822
H -0.0498 0.0978 -2.6607
H -1.4510 -0.8742 -2.2471
H 1.1422 -1.9510 -2.2715
H -0.1519 -2.5614 -1.2062

18
C#CCC1=CCCS1(=O)=O conformer 2, 11.23 kJ/mol
C -2.1115 -1.0214 2.7517
C -2.0135 -0.4714 1.6855
C -1.8772 0.1982 0.3911
C -0.4535 0.2842 -0.0693
C 0.3538 1.3400 -0.1236
C 1.7518 1.1018 -0.6359
C 1.7388 -0.2416 -1.3669
S 0.3810 -1.1612 -0.6514
O 0.8604 -1.9334 0.4566
O -0.4081 -1.7964 -1.6667
H -2.1898 -1.5181 3.6864
H -2.2834 1.2079 0.4557
H -2.4580 -0.3428 -0.3588
H 0.0463 2.3226 0.2098
H 2.0660 1.9014 -1.3043
H 2.4493 1.0853 0.2029
H 2.6404 -0.8335 -1.2404
H 1.5075 -0.1218 -2.4224

18
C#CCC1=CCCS1(=O)=O conformer 3, 11.96 kJ/mol
C 2.0268 -2.9561 -0.0019
C 1.1528 -2.3220 0.5301
C 0.1075 -1.5320 1.1825
C -0.0981 -0.2024 0.5169
C 0.4154 0.9858 0.8215
C -0.0294 2.1574 -0.0169
C -0.7203 1.5941 -1.2603
S -1.2448 -0.0565 -0.8163
O -0.9514 -0.9912 -1.8602
O -2.5699 -0.0166 -0.2642
H 2.7887 -3.5186 -0.4808
H 0.3743 -1.3674 2.2265
H -0.8307 -2.0897 1.1745
H 1.0976 1.1289 1.6492
H -0.7115 2.7811 0.5624
H 0.8190 2.7793 -0.2969
H -1.5992 2.1478 -1.5769
H -0.0267 1.4780 -2.0892